## Calculated vibrations of O[C@H](C[C@@H]1CO1)[C@H](O)c1cccs1, C9H12O3S (isolated molecules, harmonic)

Vibrational wavenumbers, cm⁻¹: 31, 50, 60, 96, 125, 173, 207, 244, 318, 337, 376, 390, 417, 476, 489, 539, 582, 608, 645, 673, 714, 717, 769, 778, 841, 852, 875, 895, 914, 942, 974, 1033, 1059, 1095, 1099, 1108, 1114, 1158, 1164, 1185, 1193, 1230, 1267, 1285, 1290, 1299, 1320, 1362, 1379, 1402, 1432, 1451, 1454, 1479, 1489, 1532, 1585, 2992, 3050, 3062, 3103, 3119, 3150, 3203, 3218, 3223, 3254, 3739, 3766
Zero-point energy: 126.4 kcal/mol
Entropy at 298.15 K (vibrations below 60 cm^-1 counted as 60): 467.4 J/(mol K)
Rotational constants (GHz): 1.228, 0.460, 0.385